Computed dissociation curves of N=CCN and methylamine, CN, H···N (gas phase, molecules kept rigid in the shapes that they have in contact, zero with the same shapes far apart, ±0.1 kcal/mol)

distance (Å)  interaction energy (kcal/mol)
1.84          -2.8
2.04          -5.2
2.24          -5.8
2.44          -5.4
2.64          -4.8
2.94          -3.6
3.24          -2.6
3.74          -1.4
4.24          -0.7
5.24          -0.1
6.24          0.0
8.24          0.0